Enthalpies of isomers, calculated (isolated molecules, 298.15 K, ±0.3 kcal/mol):

C8H14:

| isomer | ΔH relative to the lowest isomer listed (kcal/mol) |
| --- | --- |
| C=CC1(C)CCCC1 | 0.0 |
| C[C@@H]1C[C@H]2CCC[C@H]21 | 1.4 |
| C[C@@H]1CC[C@H]2CC[C@H]21 | 2.5 |
| C1CC[C@@H]2C[C@@H]2CC1 | 5.6 |
| C=C(C)CCC1CC1 | 19.7 |

C2H2F3NO:

| isomer | ΔH relative to the lowest isomer listed (kcal/mol) |
| --- | --- |
| N=COC(F)(F)F | 0.0 |
| O/N=C/C(F)(F)F | 34.1 |

C5H6N2O2Si:

| isomer | ΔH relative to the lowest isomer listed (kcal/mol) |
| --- | --- |
| N#C[C@@H]1C(=O)NC(=O)[C@H]1[SiH3] | 0.0 |
| O=C(O)c1ccnc([SiH3])n1 | 6.4 |

C7H11BF3NO3:

| isomer | ΔH relative to the lowest isomer listed (kcal/mol) |
| --- | --- |
| OB(O)[C@@]12NC[C@@H]1[C@@H](C(F)(F)F)CCO2 | 0.0 |
| OB(O)[C@@]12NC[C@@H]1[C@H](C(F)(F)F)CCO2 | 1.7 |
| OB(O)[C@@]12NC[C@H]1[C@H](C(F)(F)F)CCO2 | 19.0 |
| OB(O)[C@@]12NC[C@H]1[C@@H](C(F)(F)F)CCO2 | 20.2 |